## Calculated vibrations (gas phase, harmonic)

### OCC[C@@H]1C[C@H]2CN[C@@H]3CCCC[C@]123, C12H21NO

Harmonic vibrations (cm^-1): 57, 62, 104, 130, 151, 186, 230, 255, 270, 306, 319, 369, 377, 413, 426, 468, 490, 534, 601, 623, 727, 767, 791, 796, 828, 837, 863, 885, 903, 931, 946, 955, 978, 987, 1016, 1029, 1050, 1068, 1077, 1078, 1090, 1096, 1118, 1131, 1146, 1166, 1169, 1175, 1205, 1223, 1253, 1258, 1263, 1280, 1286, 1293, 1307, 1326, 1330, 1339, 1350, 1366, 1372, 1382, 1386, 1388, 1396, 1403, 1430, 1458, 1484, 1488, 1490, 1496, 1498, 1506, 1511, 1523, 3003, 3009, 3013, 3015, 3018, 3021, 3027, 3035, 3043, 3046, 3058, 3076, 3077, 3078, 3079, 3089, 3095, 3097, 3100, 3530, 3840
Zero-point energy: 201.0 kcal/mol
Entropy at 298.15 K (vibrations below 60 cm^-1 counted as 60): 468.5 J/(mol K)
Rotational constants (GHz): 0.941, 0.536, 0.437

### OCC[C@@H]1C[C@H]2CN[C@H]3CCCC[C@@]123, C12H21NO

Harmonic vibrations (cm^-1): 45, 79, 125, 143, 178, 196, 226, 254, 278, 291, 334, 353, 386, 415, 459, 474, 512, 557, 589, 604, 651, 706, 739, 799, 820, 852, 874, 891, 917, 936, 942, 949, 961, 978, 1010, 1012, 1019, 1055, 1068, 1088, 1105, 1117, 1120, 1142, 1160, 1174, 1182, 1190, 1199, 1217, 1227, 1247, 1257, 1270, 1279, 1305, 1307, 1315, 1322, 1338, 1356, 1361, 1373, 1381, 1389, 1405, 1413, 1439, 1452, 1454, 1481, 1483, 1493, 1496, 1498, 1507, 1525, 1535, 3007, 3009, 3011, 3015, 3018, 3027, 3032, 3035, 3044, 3050, 3067, 3070, 3075, 3076, 3078, 3086, 3092, 3093, 3132, 3545, 3860
Zero-point energy: 201.1 kcal/mol
Entropy at 298.15 K (vibrations below 60 cm^-1 counted as 60): 461.8 J/(mol K)
Rotational constants (GHz): 0.901, 0.634, 0.494